# Bonds broken and formed, calculated (isolated molecules, 298.15 K, bond dissociation enthalpies in kcal/mol, from a machine-learned potential, ±0.5 kcal/mol)

C=C=CCCOC + S (hydrogen sulfide) → C=C=CCS + COC (dimethyl ether)
Broken: C-C in C=C=CCCOC 74.0, S-H in S (hydrogen sulfide) 90.9
Formed: C-S in C=C=CCS 62.0, C-H in COC (dimethyl ether) 96.1
ΔH = 164.9 - 158.1 = 6.8 kcal/mol